Calculated tautomeric equilibria (gas phase, 298.15 K, ±2 kJ/mol)

{"tautomer_a": "O=C(CC1CC1)NCCc1ccccc1", "tautomer_b": "OC(=CC1CC1)NCCc1ccccc1", "delta_h_a_to_b_kj_per_mol": 98, "delta_g_a_to_b_kj_per_mol": 98, "b_at_equilibrium": "<1"}
{"tautomer_a": "O=C(CC1CC1)NCCc1ccccc1", "tautomer_b": "OC(CC1CC1)=NCCc1ccccc1", "delta_h_a_to_b_kj_per_mol": 55, "delta_g_a_to_b_kj_per_mol": 56, "b_at_equilibrium": "<1"}
{"tautomer_a": "O=C(CC1CC1)NCCl", "tautomer_b": "OC(CC1CC1)=NCCl", "delta_h_a_to_b_kj_per_mol": 58, "delta_g_a_to_b_kj_per_mol": 58, "b_at_equilibrium": "<1"}
{"tautomer_a": "O=C(CC1CC1)NCCl", "tautomer_b": "OC(=CC1CC1)NCCl", "delta_h_a_to_b_kj_per_mol": 87, "delta_g_a_to_b_kj_per_mol": 89, "b_at_equilibrium": "<1"}
{"tautomer_a": "O=C(CC1CO1)NCB(O)O", "tautomer_b": "OB(O)CN=C(O)CC1CO1", "delta_h_a_to_b_kj_per_mol": 52, "delta_g_a_to_b_kj_per_mol": 53, "b_at_equilibrium": "<1"}
{"tautomer_a": "O=C(CC1CO1)NCB(O)O", "tautomer_b": "OB(O)CNC(O)=CC1CO1", "delta_h_a_to_b_kj_per_mol": 95, "delta_g_a_to_b_kj_per_mol": 98, "b_at_equilibrium": "<1"}
{"tautomer_a": "O=C(CC1CO1)NCCO", "tautomer_b": "OCCNC(O)=CC1CO1", "delta_h_a_to_b_kj_per_mol": 93, "delta_g_a_to_b_kj_per_mol": 90, "b_at_equilibrium": "<1"}
{"tautomer_a": "O=C(CC1CO1)NCCO", "tautomer_b": "OCCN=C(O)CC1CO1", "delta_h_a_to_b_kj_per_mol": 60, "delta_g_a_to_b_kj_per_mol": 57, "b_at_equilibrium": "<1"}
{"tautomer_a": "O=C(CCCO)NCCc1ccccc1", "tautomer_b": "OCCC=C(O)NCCc1ccccc1", "delta_h_a_to_b_kj_per_mol": 102, "delta_g_a_to_b_kj_per_mol": 102, "b_at_equilibrium": "<1"}
{"tautomer_a": "O=C(CCCO)NCCc1ccccc1", "tautomer_b": "OCCCC(O)=NCCc1ccccc1", "delta_h_a_to_b_kj_per_mol": 74, "delta_g_a_to_b_kj_per_mol": 71, "b_at_equilibrium": "<1"}
{"tautomer_a": "O=C(CCCl)NCC1CO1", "tautomer_b": "OC(=CCCl)NCC1CO1", "delta_h_a_to_b_kj_per_mol": 91, "delta_g_a_to_b_kj_per_mol": 95, "b_at_equilibrium": "<1"}
{"tautomer_a": "O=C(CCCl)NCC1CO1", "tautomer_b": "OC(CCCl)=NCC1CO1", "delta_h_a_to_b_kj_per_mol": 50, "delta_g_a_to_b_kj_per_mol": 55, "b_at_equilibrium": "<1"}
{"tautomer_a": "O=C(CCF)NCc1ccc(F)cc1", "tautomer_b": "OC(CCF)=NCc1ccc(F)cc1", "delta_h_a_to_b_kj_per_mol": 60, "delta_g_a_to_b_kj_per_mol": 60, "b_at_equilibrium": "<1"}
{"tautomer_a": "O=C(CCF)NCc1ccc(F)cc1", "tautomer_b": "OC(=CCF)NCc1ccc(F)cc1", "delta_h_a_to_b_kj_per_mol": 94, "delta_g_a_to_b_kj_per_mol": 94, "b_at_equilibrium": "<1"}
{"tautomer_a": "O=C(CCO)NCC(F)(F)F", "tautomer_b": "OCCC(O)=NCC(F)(F)F", "delta_h_a_to_b_kj_per_mol": 53, "delta_g_a_to_b_kj_per_mol": 54, "b_at_equilibrium": "<1"}
{"tautomer_a": "O=C(CCO)NCC(F)(F)F", "tautomer_b": "OCC=C(O)NCC(F)(F)F", "delta_h_a_to_b_kj_per_mol": 100, "delta_g_a_to_b_kj_per_mol": 102, "b_at_equilibrium": "<1"}